Geometry, computed (gas phase, Å, at the energy minimum)

**CCO[C@@H]1CC[C@H]2CNC[C@@H](S(=O)(=O)c3cn[nH]c3)[C@@H]2[C@@H](O)C1, C15H25N3O4S**

Rotational constants (GHz): 0.476, 0.132, 0.117

48
CCO[C@@H]1CC[C@H]2CNC[C@@H](S(=O)(=O)c3cn[nH]c3)[C@@H]2[C@@H](O)C1
C 1.6161 5.8409 -1.2966
C 1.5473 4.5447 -0.5263
O 1.1235 3.5289 -1.4134
C 1.0356 2.2460 -0.8081
C 2.4077 1.5730 -0.7303
C 2.5254 0.5337 0.3868
C 1.7356 -0.7701 0.2509
C 1.9754 -1.6299 1.4859
N 1.2373 -2.8814 1.4708
C -0.1863 -2.6143 1.4523
C -0.6545 -1.7348 0.2746
S -2.3024 -1.1332 0.6824
O -2.2694 -0.5952 2.0130
O -2.7965 -0.3002 -0.3849
C -3.2700 -2.5691 0.7192
C -3.7766 -3.3257 -0.3605
N -4.4824 -4.3576 0.0745
N -4.4287 -4.2611 1.4191
C -3.7163 -3.2093 1.8553
C 0.2399 -0.5156 -0.0324
C 0.1239 -0.0428 -1.5201
O -0.8901 -0.6730 -2.2762
C 0.0163 1.4699 -1.6333
H 0.6384 6.0921 -1.7026
H 2.3191 5.7517 -2.1225
H 1.9433 6.6507 -0.6459
H 0.8377 4.6224 0.3056
H 2.5278 4.3043 -0.1005
H 0.6641 2.3778 0.2173
H 2.6666 1.1453 -1.7018
H 3.1470 2.3504 -0.5327
H 3.5794 0.2699 0.5065
H 2.2223 1.0114 1.3258
H 2.1342 -1.3345 -0.6012
H 1.6764 -1.0840 2.3860
H 3.0410 -1.8446 1.5789
H 1.5044 -3.4281 0.6604
H -0.4331 -2.1122 2.3886
H -0.7277 -3.5595 1.4304
H -0.7811 -2.3342 -0.6294
H -3.6591 -3.1479 -1.4155
H -4.9187 -4.9401 1.9724
H -3.5807 -2.9741 2.8955
H -0.0831 0.2932 0.6334
H 1.0400 -0.3645 -2.0154
H -1.7374 -0.3927 -1.9075
H 0.1610 1.7448 -2.6791
H -0.9924 1.7781 -1.3494

**CCO[C@@H]1CC[C@@H]2CSCC[C@]2(C=O)C[C@H](S(N)(=O)=O)N1, C13H24N2O4S2**

Rotational constants (GHz): 0.365, 0.192, 0.145

45
CCO[C@@H]1CC[C@@H]2CSCC[C@]2(C=O)C[C@H](S(N)(=O)=O)N1
C 3.5769 -3.4539 -1.8872
C 2.9280 -2.3372 -1.1087
O 1.5275 -2.5928 -1.0605
C 0.7969 -1.5898 -0.4119
C -0.5005 -2.2176 0.0680
C -1.5602 -1.1992 0.4731
C -1.0435 -0.1769 1.5011
C -1.6694 -0.3896 2.8825
S -3.4310 -0.0026 2.9576
C -3.2744 1.7120 2.4216
C -2.6051 1.8143 1.0599
C -1.1657 1.2810 1.0282
C -0.2993 2.1915 1.8850
O 0.5783 1.8256 2.6274
C -0.6525 1.5151 -0.4134
C 0.6820 0.8575 -0.7791
S 1.5441 1.9085 -1.9554
N 0.4429 2.1578 -3.1448
O 2.6184 1.1348 -2.5007
O 1.7707 3.1653 -1.3168
N 0.5561 -0.4768 -1.3485
H 3.1873 -3.4845 -2.9027
H 4.6538 -3.3004 -1.9330
H 3.3801 -4.4130 -1.4126
H 3.3177 -2.2930 -0.0864
H 3.1267 -1.3711 -1.5836
H 1.3850 -1.2197 0.4423
H -0.8755 -2.8403 -0.7453
H -0.2607 -2.8796 0.9035
H -2.4257 -1.7200 0.8840
H -1.9157 -0.7010 -0.4274
H 0.0237 -0.3421 1.6640
H -1.5800 -1.4394 3.1627
H -1.1486 0.2006 3.6362
H -2.7208 2.2724 3.1794
H -4.2839 2.1175 2.3831
H -2.5920 2.8614 0.7385
H -3.1975 1.2608 0.3287
H -0.4979 3.2729 1.7428
H -0.5656 2.5976 -0.5450
H -1.3928 1.1682 -1.1321
H 1.3721 0.8842 0.0783
H 0.2504 3.1400 -3.2724
H 0.6908 1.6841 -4.0004
H 1.2490 -0.5825 -2.0795

**CCO[C@@H]1CC[C@H]2NCC[C@@H]21, C9H17NO**

Rotational constants (GHz): 1.671, 0.826, 0.622

28
CCO[C@@H]1CC[C@H]2NCC[C@@H]21
C -3.1176 -1.4302 -0.8996
C -2.0685 -0.4233 -1.3026
O -0.7958 -0.9601 -0.9922
C 0.2540 -0.0286 -1.2072
C 1.5814 -0.8173 -1.3913
C 2.4753 -0.5184 -0.1588
C 1.4371 -0.0753 0.8520
N 1.7569 0.7751 1.9867
C 0.5030 1.5230 2.2905
C -0.4335 1.3234 1.0683
C 0.5468 0.8240 0.0225
H -3.0761 -1.6131 0.1726
H -2.9539 -2.3739 -1.4162
H -4.1110 -1.0618 -1.1519
H -2.1216 -0.2148 -2.3778
H -2.2230 0.5243 -0.7771
H 0.0153 0.5715 -2.0904
H 1.3220 -1.8737 -1.4409
H 2.0766 -0.5565 -2.3249
H 3.1606 0.3074 -0.3547
H 3.0603 -1.3858 0.1428
H 0.8409 -0.9553 1.1406
H 2.0549 0.2424 2.7911
H 0.7404 2.5774 2.4308
H 0.0267 1.1669 3.2061
H -0.9552 2.2416 0.8042
H -1.1732 0.5505 1.2794
H 1.1771 1.6606 -0.3021

**CCO[C@@H]1CC[C@@H]2NCC[C@H]2C1, C10H19NO**

Rotational constants (GHz): 1.771, 0.532, 0.510

31
CCO[C@@H]1CC[C@@H]2NCC[C@H]2C1
C -2.2657 2.0246 -2.5449
C -2.3411 0.6998 -1.8250
O -1.0427 0.3694 -1.3765
C -0.9669 -0.8860 -0.7104
C -1.5091 -0.7972 0.7196
C -0.6758 0.1269 1.6127
C 0.7609 -0.3383 1.5689
N 1.7298 0.4479 2.3286
C 3.0415 0.0520 1.7632
C 2.7804 -0.6219 0.3849
C 1.2999 -0.3523 0.1432
C 0.5025 -1.3001 -0.7311
H -1.5860 1.9582 -3.3919
H -1.9038 2.7997 -1.8722
H -3.2508 2.3129 -2.9091
H -3.0381 0.7668 -0.9834
H -2.7078 -0.0867 -2.4956
H -1.5617 -1.6166 -1.2731
H -2.5505 -0.4751 0.7026
H -1.5046 -1.8067 1.1407
H -0.7376 1.1533 1.2398
H -1.0615 0.1179 2.6324
H 0.8048 -1.3666 1.9564
H 1.5682 1.4239 2.1062
H 3.6852 0.9258 1.6806
H 3.5254 -0.6474 2.4435
H 3.4214 -0.2267 -0.4013
H 2.9583 -1.6972 0.4497
H 1.1798 0.6623 -0.2511
H 0.5894 -2.3201 -0.3445
H 0.8563 -1.3025 -1.7627

**CCO[C@@H]1CC[C@@H]2S[C@@H](Br)SC[C@H]2NC1, C10H18BrNOS2**

Rotational constants (GHz): 0.970, 0.155, 0.147

33
CCO[C@@H]1CC[C@@H]2S[C@@H](Br)SC[C@H]2NC1
C 3.3565 -1.6878 3.1945
C 2.1992 -1.9331 2.2573
O 1.5601 -0.6943 2.0161
C 0.4729 -0.7780 1.1094
C 0.9576 -0.7198 -0.3372
C -0.1484 -1.0318 -1.3465
C -1.0265 0.1555 -1.7604
S -0.2718 0.9128 -3.2280
C -1.5410 2.0998 -3.6422
Br -3.1730 1.2065 -4.3346
S -1.9397 3.2833 -2.3654
C -2.3565 2.1611 -1.0186
C -1.2459 1.1860 -0.6497
N -1.5903 0.4952 0.5920
C -0.4595 0.3550 1.5036
H 3.0026 -1.2468 4.1243
H 4.0721 -1.0058 2.7402
H 3.8632 -2.6242 3.4225
H 2.5560 -2.3724 1.3201
H 1.4815 -2.6338 2.6989
H -0.0558 -1.7293 1.2563
H 1.7490 -1.4617 -0.4498
H 1.4169 0.2525 -0.5317
H -0.8014 -1.7959 -0.9233
H 0.2853 -1.4649 -2.2496
H -2.0002 -0.2257 -2.0771
H -1.1731 2.6728 -4.4885
H -3.2762 1.6255 -1.2635
H -2.5591 2.8273 -0.1780
H -0.3222 1.7637 -0.5206
H -2.3329 0.9907 1.0647
H -0.8407 0.1446 2.5021
H 0.1414 1.2730 1.5627